# Electron affinities of radicals (computed, gas phase, 298.15 K, from a machine-learned potential, ±0.6 kcal/mol)

radical,anion,electron affinity (kcal/mol)
C=CC([N]C=CBr)c1ccc(N)cc1,C=CC([N-]C=CBr)c1ccc(N)cc1,41.8
C=CC([N]C=CC#CC)C(F)(F)F,C=CC([N-]C=CC#CC)C(F)(F)F,44.9
C=CC(NC=CBr)c1ccc([NH])cc1,C=CC(NC=CBr)c1ccc([NH-])cc1,45.0